Conformers of O/N=C/Nc1ccnnc1 (computed, isolated molecules, atoms numbered as in the SMILES, hydrogens last, machine-learned potential, ±0.1 kcal/mol)

| conformer | shape | ΔE (kcal/mol) |
| --- | --- | --- |
| 1 | H11-O1-N2-C3 -180°; N2-C3-N4-C5 0°; C3-N4-C5-C6 0° | 0.00 |
| 2 | H11-O1-N2-C3 -179°; N2-C3-N4-C5 -180°; C3-N4-C5-C6 0° | 0.53 |
| 3 | H11-O1-N2-C3 179°; N2-C3-N4-C5 -180°; C3-N4-C5-C6 -179° | 1.12 |
| 4 | H11-O1-N2-C3 180°; N2-C3-N4-C5 -1°; C3-N4-C5-C6 -180° | 1.44 |